# Electron affinities of radicals, calculated (gas phase, 298.15 K, from a machine-learned potential, ±0.02 eV)

radical: anion; electron affinity (eV)
N#C[C]1CCC(CN)C1: N#C[C-]1CCC(CN)C1; 1.233
N#CC1CCC(C[NH])C1: N#CC1CCC(C[NH-])C1; 1.341
CCC#CC[S]: CCC#CC[S-]; 2.169